# Tautomers, computed (gas phase, 298.15 K, ±0.7 kcal/mol)

tautomer A: tautomer B; ΔH (A to B) (kcal/mol); ΔG (A to B) (kcal/mol)
O=C(Cc1ccc([N+](=O)[O-])cc1)CC1CO1: O=[N+]([O-])c1ccc(C=C(O)CC2CO2)cc1; 4.7; 5.4
O=[N+]([O-])c1ccc(CC(O)=CC2CO2)cc1: O=[N+]([O-])c1ccc(C=C(O)CC2CO2)cc1; -1.2; -1.1
O=[N+]([O-])c1ccc(C=C(O)CCO)cc1: O=[N+]([O-])c1ccc(CC(O)=CCO)cc1; 3.6; 3.5
O=C(CCO)Cc1ccc([N+](=O)[O-])cc1: O=[N+]([O-])c1ccc(CC(O)=CCO)cc1; 9.2; 9.4